Computed isomers of C5H11O4PS (isolated molecules, 298.15 K, from a machine-learned potential, ±0.9 kJ/mol)

| isomer | enthalpy above the lowest of these (kJ/mol) |
| --- | --- |
| COP(=O)(OC)O/C=C\SC | 0 |
| COP(=O)(OC)O/C=C/SC | 5 |